Geometry, computed (gas phase, Å, at the energy minimum):

C=C[C@@H](C)C[C@H](C=C)c1cccs1, C12H16S:

Rotational constants (GHz): 0.795, 0.550, 0.451

29
C12H16S
C -1.966 2.111 0.292
C -1.021 1.993 -0.640
C -0.692 0.727 -1.371
C -0.920 0.904 -2.871
C 0.754 0.304 -1.108
C 1.052 -0.027 0.362
C 2.506 -0.367 0.536
C 3.363 0.360 1.250
C 0.168 -1.130 0.874
C -0.702 -1.085 1.927
C -1.394 -2.312 2.137
C -1.036 -3.270 1.236
S 0.138 -2.686 0.131
H -2.563 1.259 0.590
H -2.166 3.056 0.776
H -0.435 2.866 -0.917
H -1.356 -0.061 -1.005
H -0.281 1.696 -3.267
H -0.687 -0.016 -3.408
H -1.954 1.172 -3.079
H 0.988 -0.570 -1.725
H 1.431 1.103 -1.426
H 0.829 0.854 0.969
H 2.853 -1.261 0.028
H 3.043 1.253 1.771
H 4.403 0.079 1.336
H -0.842 -0.197 2.526
H -2.121 -2.473 2.918
H -1.393 -4.283 1.159

C#CCCN(C)/C=C/N, C7H12N2:

Rotational constants (GHz): 3.088, 0.728, 0.637

21
C7H12N2
C 2.427 -3.161 1.555
C 1.630 -2.453 0.992
C 0.668 -1.555 0.362
C 0.399 -0.325 1.243
N -0.517 0.639 0.663
C -1.879 0.177 0.535
C -0.002 1.329 -0.442
C -0.663 1.649 -1.563
N -0.084 2.329 -2.659
H 3.129 -3.793 2.038
H -0.262 -2.095 0.178
H 1.046 -1.227 -0.608
H 1.345 0.179 1.442
H -0.004 -0.649 2.203
H -2.170 -0.327 1.454
H -2.027 -0.513 -0.307
H -2.538 1.032 0.386
H 1.032 1.636 -0.320
H -1.688 1.346 -1.720
H -0.668 3.080 -2.994
H 0.828 2.702 -2.440

C#CCCN(C)/C=C\N, C7H12N2:

Rotational constants (GHz): 2.397, 0.936, 0.739

21
C7H12N2
C 3.027 2.224 -1.611
C 2.192 1.401 -1.331
C 1.180 0.420 -0.947
C 0.682 0.668 0.473
N -0.335 -0.307 0.862
C -0.614 -0.196 2.288
C -1.539 -0.144 0.110
C -1.899 -1.042 -0.813
N -1.124 -2.136 -1.177
H 3.763 2.943 -1.873
H 0.343 0.463 -1.644
H 1.598 -0.585 -1.012
H 0.300 1.697 0.551
H 1.518 0.578 1.167
H -1.350 -0.945 2.570
H -1.007 0.795 2.558
H 0.300 -0.369 2.854
H -2.157 0.732 0.298
H -2.813 -0.904 -1.374
H -1.647 -2.947 -1.461
H -0.418 -2.346 -0.488